# Enthalpies of homolysis (computed, gas phase, 298.15 K, from a machine-learned potential, ±0.5 kcal/mol)

## C#CCC1CCC1C(=C)C

bond: radicals formed; enthalpy of homolysis (kcal/mol)
C-C: C#C[CH2] + C=C(C)C1[CH]CC1; 81.3
C-H: C#CCC1CC[C]1C(=C)C + [H]; 86.3
C-H: C#C[CH]C1CCC1C(=C)C + [H]; 87.9
C-H: C#CCC1CCC1C([CH2])=C + [H]; 89.0
C-C: C#CCC1CCC1[C]=C + [CH3]; 98.6
C-H: C#CC[C]1CCC1C(=C)C + [H]; 99.9
C-C: C#CCC1[CH]CC1 + C=[C]C; 100.5
C-H: C#CCC1C[CH]C1C(=C)C + [H]; 101.0
C-H: C#CCC1[CH]CC1C(=C)C + [H]; 101.2
C-H: [CH]=C(C)C1CCC1CC#C + [H]; 112.0
C-C: [C]#C + [CH2]C1CCC1C(=C)C; 124.3
C-H: [C]#CCC1CCC1C(=C)C + [H]; 133.0

## C#CCC1CCC1SC

C-S: C#CCC1CCC1[S] + [CH3]; 72.7
C-S: C#CCC1[CH]CC1 + C[S]; 75.5
C-C: C#C[CH2] + CSC1[CH]CC1; 79.9
C-H: C#C[CH]C1CCC1SC + [H]; 87.9
C-H: C#CCC1CCC1S[CH2] + [H]; 93.1
C-H: C#CCC1CC[C]1SC + [H]; 93.8
C-H: C#CC[C]1CCC1SC + [H]; 99.0
C-H: C#CCC1C[CH]C1SC + [H]; 100.7
C-H: C#CCC1[CH]CC1SC + [H]; 100.8
C-C: [C]#C + [CH2]C1CCC1SC; 124.4
C-H: [C]#CCC1CCC1SC + [H]; 133.1

## C=C(C)C1CCC1CC(=O)O

C-H: C=C(C)[C]1CCC1CC(=O)O + [H]; 86.1
C-C: C=C(C)C1[CH]CC1 + [CH2]C(=O)O; 88.2
C-H: [CH2]C(=C)C1CCC1CC(=O)O + [H]; 89.2
C-C: [CH2]C1CCC1C(=C)C + O=[C]O; 91.7
C-H: C=C(C)C1CCC1[CH]C(=O)O + [H]; 92.8
C-C: C=[C]C1CCC1CC(=O)O + [CH3]; 99.3
C-H: C=C(C)C1CC[C]1CC(=O)O + [H]; 99.6
C-C: C=[C]C + O=C(O)CC1[CH]CC1; 100.1
C-H: C=C(C)C1[CH]CC1CC(=O)O + [H]; 100.5
C-H: C=C(C)C1C[CH]C1CC(=O)O + [H]; 101.1
O-H: C=C(C)C1CCC1CC([O])=O + [H]; 109.5
C-O: C=C(C)C1CCC1C[C]=O + [OH]; 109.5
C-H: [CH]=C(C)C1CCC1CC(=O)O + [H]; 112.0

## C=CC1CCC1C(C)(C)C

C-H: C=C[C]1CCC1C(C)(C)C + [H]; 84.7
C-C: C=CC1CCC1[C](C)C + [CH3]; 86.5
C-C: C=CC1[CH]CC1 + C[C](C)C; 88.4
C-H: C=CC1CC[C]1C(C)(C)C + [H]; 98.7
C-H: C=CC1C[CH]C1C(C)(C)C + [H]; 100.1
C-H: C=CC1[CH]CC1C(C)(C)C + [H]; 100.6
C-H: [CH2]C(C)(C)C1CCC1C=C + [H]; 101.7
C-C: [CH]=C + CC(C)(C)C1[CH]CC1; 101.9
C-H: C=[C]C1CCC1C(C)(C)C + [H]; 107.2
C-H: [CH]=CC1CCC1C(C)(C)C + [H]; 111.1

## C=CC1CCC1CC

C-H: C=C[C]1CCC1CC + [H]; 85.7
C-C: [CH2]C1CCC1C=C + [CH3]; 88.6
C-C: C=CC1[CH]CC1 + [CH2]C; 90.8
C-H: C=CC1CCC1[CH]C + [H]; 97.8
C-H: C=CC1CC[C]1CC + [H]; 99.0
C-H: C=CC1[CH]CC1CC + [H]; 100.6
C-H: C=CC1C[CH]C1CC + [H]; 100.7
C-H: [CH2]CC1CCC1C=C + [H]; 101.7
C-C: [CH]=C + CCC1[CH]CC1; 102.4
C-H: C=[C]C1CCC1CC + [H]; 107.8
C-H: [CH]=CC1CCC1CC + [H]; 111.1